Calculated enthalpies of homolysis (isolated molecules, 298.15 K, some bonds left out, ±0.5 kcal/mol)

**FC(F)(F)c1ccc(C2=CCCC2CCl)cc1**

bond: radicals formed; enthalpy of homolysis (kcal/mol)
- C-F: fluorine atom, [F] + F[C](F)c1ccc(C2=CCCC2CCl)cc1; 117.5
- C-C: F[C](F)F + ClCC1CCC=C1c1cc[c]cc1; 110.8
- C-C: FC(F)(F)c1cc[c]cc1 + ClCC1[C]=CCC1; 121.2
- C-C: FC(F)(F)c1ccc(C2=CCC[CH]2)cc1 + [CH2]Cl; 74.2
- C-Cl: [CH2]C1CCC=C1c1ccc(C(F)(F)F)cc1 + chlorine atom, [Cl]; 85.3
- C-H: FC(F)(F)c1[c]cc(C2=CCCC2CCl)cc1 + hydrogen atom, [H]; 114.1
- C-H: FC(F)(F)c1c[c]c(C2=CCCC2CCl)cc1 + hydrogen atom, [H]; 112.6
- C-H: FC(F)(F)c1ccc(C2=[C]CCC2CCl)cc1 + hydrogen atom, [H]; 113.0
- C-H: FC(F)(F)c1ccc(C2=C[CH]CC2CCl)cc1 + hydrogen atom, [H]; 79.4
- C-H: FC(F)(F)c1ccc(C2=CC[CH]C2CCl)cc1 + hydrogen atom, [H]; 97.6
- C-H: FC(F)(F)c1ccc(C2=CCC[C]2CCl)cc1 + hydrogen atom, [H]; 83.1
- C-H: FC(F)(F)c1ccc(C2=CCCC2[CH]Cl)cc1 + hydrogen atom, [H]; 97.3

**CC(=O)NN1CCN(Cl)CC1**

- C-C: methyl radical, [CH3] + O=[C]NN1CCN(Cl)CC1; 87.7
- C-N: acetyl radical, C[C]=O + [NH]N1CCN(Cl)CC1; 76.3
- N-N: CC([NH])=O + ClN1CC[N]CC1; 72.0
- Cl-N: CC(=O)NN1CC[N]CC1 + chlorine atom, [Cl]; 59.2
- C-H: [CH2]C(=O)NN1CCN(Cl)CC1 + hydrogen atom, [H]; 98.3
- N-H: CC(=O)[N]N1CCN(Cl)CC1 + hydrogen atom, [H]; 85.3
- C-H: CC(=O)NN1[CH]CN(Cl)CC1 + hydrogen atom, [H]; 95.5

**Nc1cccc(C(=O)NCC=O)c1**

- C-N: amino radical, [NH2] + O=CCNC(=O)c1c[c]ccc1; 104.8
- C-C: Nc1c[c]ccc1 + O=[C]NCC=O; 102.6
- C-N: Nc1cccc([C]=O)c1 + [NH]CC=O; 97.4
- C-N: [NH]C(=O)c1cccc(N)c1 + [CH2]C=O; 88.5
- C-C: [CH2]NC(=O)c1cccc(N)c1 + formyl radical, [CH]=O; 77.4
- N-H: [NH]c1cccc(C(=O)NCC=O)c1 + hydrogen atom, [H]; 91.8
- C-H: Nc1[c]ccc(C(=O)NCC=O)c1 + hydrogen atom, [H]; 113.4
- C-H: Nc1c[c]cc(C(=O)NCC=O)c1 + hydrogen atom, [H]; 112.7
- C-H: Nc1cc[c]c(C(=O)NCC=O)c1 + hydrogen atom, [H]; 112.2
- N-H: Nc1cccc(C(=O)[N]CC=O)c1 + hydrogen atom, [H]; 108.7
- C-H: Nc1cccc(C(=O)N[CH]C=O)c1 + hydrogen atom, [H]; 79.3
- C-H: Nc1cccc(C(=O)NC[C]=O)c1 + hydrogen atom, [H]; 91.3
- C-H: Nc1[c]c(C(=O)NCC=O)ccc1 + hydrogen atom, [H]; 112.3

**O=[N+]([O-])c1ncc[nH]1**

- C-H: O=[N+]([O-])c1n[c]c[nH]1 + hydrogen atom, [H]; 118.5
- C-H: O=[N+]([O-])c1nc[c][nH]1 + hydrogen atom, [H]; 120.9
- N-H: O=[N+]([O-])C1=NC=C[N]1 + hydrogen atom, [H]; 101.6
- C-N: O=[N+][O-] + [c]1ncc[nH]1; 73.7

**COC1CCCC(N(C)C)N1**

- C-O: methyl radical, [CH3] + CN(C)C1CCCC([O])N1; 84.3
- C-O: methoxy radical, C[O] + CN(C)C1CCC[CH]N1; 84.6
- C-N: COC1CCC[CH]N1 + C[N]C; 77.3
- C-N: C[N]C1CCCC(OC)N1 + methyl radical, [CH3]; 80.0
- C-H: [CH2]OC1CCCC(N(C)C)N1 + hydrogen atom, [H]; 95.9
- C-H: CO[C]1CCCC(N(C)C)N1 + hydrogen atom, [H]; 96.4
- C-H: COC1[CH]CCC(N(C)C)N1 + hydrogen atom, [H]; 101.6
- C-H: COC1C[CH]CC(N(C)C)N1 + hydrogen atom, [H]; 99.5
- C-H: COC1CC[CH]C(N(C)C)N1 + hydrogen atom, [H]; 101.6
- C-H: COC1CCC[C](N(C)C)N1 + hydrogen atom, [H]; 92.1
- C-H: [CH2]N(C)C1CCCC(OC)N1 + hydrogen atom, [H]; 94.4
- N-H: COC1CCCC(N(C)C)[N]1 + hydrogen atom, [H]; 95.8

**O=[N+]([O-])c1cccc(NCCc2ccccc2)c1**

- C-N: O=[N+]([O-])c1c[c]ccc1 + [NH]CCc1ccccc1; 103.8
- C-N: [NH]c1cccc([N+](=O)[O-])c1 + [CH2]Cc1ccccc1; 77.8
- C-C: [CH2]Nc1cccc([N+](=O)[O-])c1 + benzyl radical, [CH2]c1ccccc1; 71.0
- C-C: [CH2]CNc1cccc([N+](=O)[O-])c1 + phenyl radical, [c]1ccccc1; 104.7
- C-H: O=[N+]([O-])c1[c]ccc(NCCc2ccccc2)c1 + hydrogen atom, [H]; 116.5
- C-H: O=[N+]([O-])c1c[c]cc(NCCc2ccccc2)c1 + hydrogen atom, [H]; 113.1
- C-H: O=[N+]([O-])c1cc[c]c(NCCc2ccccc2)c1 + hydrogen atom, [H]; 113.1
- N-H: O=[N+]([O-])c1cccc([N]CCc2ccccc2)c1 + hydrogen atom, [H]; 89.5
- C-H: O=[N+]([O-])c1cccc(N[CH]Cc2ccccc2)c1 + hydrogen atom, [H]; 91.8
- C-H: O=[N+]([O-])c1cccc(NC[CH]c2ccccc2)c1 + hydrogen atom, [H]; 90.5
- C-H: O=[N+]([O-])c1cccc(NCCc2[c]cccc2)c1 + hydrogen atom, [H]; 112.5
- C-H: O=[N+]([O-])c1cccc(NCCc2c[c]ccc2)c1 + hydrogen atom, [H]; 112.6
- C-H: O=[N+]([O-])c1cccc(NCCc2cc[c]cc2)c1 + hydrogen atom, [H]; 113.0
- C-H: O=[N+]([O-])c1[c]c(NCCc2ccccc2)ccc1 + hydrogen atom, [H]; 115.0
- C-N: O=[N+][O-] + [c]1cccc(NCCc2ccccc2)c1; 74.3

**C#CCC1CCC([SiH3])C1=O**

- C-C: [C]#C + [CH2]C1CCC([SiH3])C1=O; 125.5
- C-C: C#C[CH2] + O=C1[CH]CCC1[SiH3]; 71.2
- C-Si: C#CCC1CC[CH]C1=O + [SiH3]; 77.6
- C-H: [C]#CCC1CCC([SiH3])C1=O + hydrogen atom, [H]; 133.3
- C-H: C#C[CH]C1CCC([SiH3])C1=O + hydrogen atom, [H]; 89.3
- C-H: C#CC[C]1CCC([SiH3])C1=O + hydrogen atom, [H]; 89.2
- C-H: C#CCC1[CH]CC([SiH3])C1=O + hydrogen atom, [H]; 99.1
- C-H: C#CCC1C[CH]C([SiH3])C1=O + hydrogen atom, [H]; 96.8
- C-H: C#CCC1CC[C]([SiH3])C1=O + hydrogen atom, [H]; 89.6
- Si-H: C#CCC1CCC([SiH2])C1=O + hydrogen atom, [H]; 92.5

**C#CCOC(=O)NCC(C)C**

- C-C: [C]#C + [CH2]OC(=O)NCC(C)C; 121.0
- C-O: C#C[CH2] + CC(C)CNC([O])=O; 74.4
- C-O: C#CC[O] + CC(C)CN[C]=O; 99.5
- C-N: C#CCO[C]=O + CC(C)C[NH]; 102.5
- C-N: C#CCOC([NH])=O + [CH2]C(C)C; 97.7
- C-C: C#CCOC(=O)N[CH2] + isopropyl radical, C[CH]C; 82.9
- C-C: C#CCOC(=O)NC[CH]C + methyl radical, [CH3]; 89.2
- C-H: [C]#CCOC(=O)NCC(C)C + hydrogen atom, [H]; 133.4
- C-H: C#C[CH]OC(=O)NCC(C)C + hydrogen atom, [H]; 86.8
- N-H: C#CCOC(=O)[N]CC(C)C + hydrogen atom, [H]; 108.2
- C-H: C#CCOC(=O)N[CH]C(C)C + hydrogen atom, [H]; 94.6
- C-H: C#CCOC(=O)NC[C](C)C + hydrogen atom, [H]; 97.4
- C-H: C#CCOC(=O)NCC([CH2])C + hydrogen atom, [H]; 101.8